Vibrations, computed (gas phase, harmonic):

**C[C@H]1CCC(=O)[C@@H](C(C)(C)C)C1, C11H20O**

Frequencies (harmonic, cm-1): 53, 91, 119, 167, 207, 221, 232, 238, 256, 268, 296, 306, 325, 360, 397, 403, 425, 454, 486, 513, 598, 723, 754, 792, 834, 868, 911, 943, 949, 953, 961, 968, 998, 1025, 1039, 1046, 1079, 1088, 1122, 1127, 1162, 1192, 1234, 1249, 1263, 1281, 1288, 1315, 1325, 1340, 1350, 1381, 1392, 1396, 1400, 1405, 1415, 1428, 1480, 1486, 1490, 1495, 1502, 1504, 1507, 1507, 1512, 1520, 1533, 1766, 2982, 2997, 3021, 3024, 3026, 3027, 3030, 3035, 3036, 3077, 3090, 3092, 3097, 3101, 3103, 3111, 3114, 3119, 3144, 3146
Zero-point energy: 183.1 kcal/mol
Entropy at 298.15 K (vibrations below 60 cm^-1 counted as 60): 461.6 J/(mol K)
Rotational constants (GHz): 1.383, 0.696, 0.542

**C1=C(C2CC2)[C@H](C2CC2)CC1, C11H16**

Frequencies (harmonic, cm-1): 53, 80, 91, 122, 168, 204, 266, 305, 342, 368, 486, 561, 585, 662, 770, 789, 815, 821, 834, 836, 874, 887, 912, 927, 930, 960, 991, 1000, 1021, 1047, 1049, 1072, 1077, 1078, 1102, 1129, 1136, 1155, 1168, 1200, 1203, 1216, 1225, 1231, 1243, 1273, 1293, 1322, 1328, 1350, 1427, 1432, 1470, 1472, 1489, 1506, 1514, 1517, 1695, 2971, 3021, 3043, 3077, 3104, 3138, 3141, 3142, 3144, 3147, 3152, 3191, 3224, 3231, 3237, 3244
Zero-point energy: 151.9 kcal/mol
Entropy at 298.15 K (vibrations below 60 cm^-1 counted as 60): 424.7 J/(mol K)
Rotational constants (GHz): 1.335, 1.052, 0.635